Computed conformers (gas phase, atoms numbered as in the SMILES, hydrogens last, from a machine-learned potential, ±0.1 kcal/mol)

O=C(/C=C\[SiH3])OCC(F)(F)F

| conformer | shape | energy above the lowest (kcal/mol) |
| --- | --- | --- |
| 1 | O1-C2-C3-C4 0°; O1-C2-O6-C7 0°; C2-O6-C7-C8 -180°; O6-C7-C8-F9 -180° | 0.00 |
| 2 | O1-C2-C3-C4 2°; O1-C2-O6-C7 -3°; C2-O6-C7-C8 -101°; O6-C7-C8-F9 179° | 0.24 |
| 3 | O1-C2-C3-C4 -179°; O1-C2-O6-C7 0°; C2-O6-C7-C8 180°; O6-C7-C8-F9 -61° | 1.66 |
| 4 | O1-C2-C3-C4 -179°; O1-C2-O6-C7 -2°; C2-O6-C7-C8 -104°; O6-C7-C8-F9 60° | 1.78 |

O=C(/C=C\[SiH3])OCC(F)F

| conformer | shape | energy above the lowest (kcal/mol) |
| --- | --- | --- |
| 1 | O1-C2-C3-C4 1°; O1-C2-O6-C7 2°; C2-O6-C7-C8 -79°; O6-C7-C8-F9 -61° | 0.00 |
| 2 | O1-C2-C3-C4 -1°; O1-C2-O6-C7 -1°; C2-O6-C7-C8 -179°; O6-C7-C8-F9 -175° | 0.41 |
| 3 | O1-C2-C3-C4 1°; O1-C2-O6-C7 0°; C2-O6-C7-C8 -180°; O6-C7-C8-F9 -59° | 1.30 |
| 4 | O1-C2-C3-C4 2°; O1-C2-O6-C7 -4°; C2-O6-C7-C8 -102°; O6-C7-C8-F9 56° | 1.51 |
| 5 | O1-C2-C3-C4 -180°; O1-C2-O6-C7 2°; C2-O6-C7-C8 -80°; O6-C7-C8-F9 -179° | 1.57 |

O=C(/C=C\[SiH3])OCC1CC1

| conformer | shape | energy above the lowest (kcal/mol) |
| --- | --- | --- |
| 1 | O1-C2-C3-C4 0°; O1-C2-O6-C7 -2°; C2-O6-C7-C8 -94°; O6-C7-C8-C9 85° | 0.00 |
| 2 | O1-C2-C3-C4 -1°; O1-C2-O6-C7 0°; C2-O6-C7-C8 -79°; O6-C7-C8-C9 -146° | 0.08 |
| 3 | O1-C2-C3-C4 1°; O1-C2-O6-C7 0°; C2-O6-C7-C8 -180°; O6-C7-C8-C9 -151° | 0.26 |
| 4 | O1-C2-C3-C4 175°; O1-C2-O6-C7 -3°; C2-O6-C7-C8 -78°; O6-C7-C8-C9 -74° | 1.47 |
| 5 | O1-C2-C3-C4 -174°; O1-C2-O6-C7 5°; C2-O6-C7-C8 93°; O6-C7-C8-C9 -85° | 1.53 |

O=C(/C=C/[SiH3])OCCc1ccccc1

| conformer | shape | energy above the lowest (kcal/mol) |
| --- | --- | --- |
| 1 | O1-C2-C3-C4 1°; O1-C2-O6-C7 -1°; C2-O6-C7-C8 -81°; O6-C7-C8-C9 -179°; C7-C8-C9-C10 -77° | 0.00 |
| 2 | O1-C2-C3-C4 -1°; O1-C2-O6-C7 2°; C2-O6-C7-C8 77°; O6-C7-C8-C9 56°; C7-C8-C9-C10 84° | 0.31 |
| 3 | O1-C2-C3-C4 -2°; O1-C2-O6-C7 -1°; C2-O6-C7-C8 -79°; O6-C7-C8-C9 -57°; C7-C8-C9-C10 97° | 0.31 |
| 4 | O1-C2-C3-C4 0°; O1-C2-O6-C7 1°; C2-O6-C7-C8 172°; O6-C7-C8-C9 -67°; C7-C8-C9-C10 -87° | 0.53 |
| 5 | O1-C2-C3-C4 -179°; O1-C2-O6-C7 2°; C2-O6-C7-C8 81°; O6-C7-C8-C9 177°; C7-C8-C9-C10 85° | 0.62 |

O=C(/C=C/c1ccc(C(F)(F)F)cc1)OCCl

| conformer | shape | energy above the lowest (kcal/mol) |
| --- | --- | --- |
| 1 | O1-C2-C3-C4 2°; C3-C4-C5-C6 -173°; C7-C8-C9-F10 -136°; O1-C2-O15-C16 -3°; C2-O15-C16-Cl17 -83° | 0.00 |
| 2 | O1-C2-C3-C4 0°; C3-C4-C5-C6 180°; C7-C8-C9-F10 -100°; O1-C2-O15-C16 0°; C2-O15-C16-Cl17 180° | 1.56 |
| 3 | O1-C2-C3-C4 0°; C3-C4-C5-C6 177°; C7-C8-C9-F10 71°; O1-C2-O15-C16 0°; C2-O15-C16-Cl17 -180° | 1.61 |
| 4 | O1-C2-C3-C4 -180°; C3-C4-C5-C6 -174°; C7-C8-C9-F10 34°; O1-C2-O15-C16 0°; C2-O15-C16-Cl17 177° | 2.02 |

O=C(/C=C\c1ccc(C(F)(F)F)cc1)OCCl

| conformer | shape | energy above the lowest (kcal/mol) |
| --- | --- | --- |
| 1 | O1-C2-C3-C4 -3°; C3-C4-C5-C6 -148°; C7-C8-C9-F10 -136°; O1-C2-O15-C16 -3°; C2-O15-C16-Cl17 -84° | 0.00 |
| 2 | O1-C2-C3-C4 -145°; C3-C4-C5-C6 -140°; C7-C8-C9-F10 -131°; O1-C2-O15-C16 1°; C2-O15-C16-Cl17 -86° | 1.16 |
| 3 | O1-C2-C3-C4 -148°; C3-C4-C5-C6 44°; C7-C8-C9-F10 -83°; O1-C2-O15-C16 0°; C2-O15-C16-Cl17 -86° | 1.16 |
| 4 | O1-C2-C3-C4 -1°; C3-C4-C5-C6 -145°; C7-C8-C9-F10 -73°; O1-C2-O15-C16 0°; C2-O15-C16-Cl17 179° | 1.82 |
| 5 | O1-C2-C3-C4 -4°; C3-C4-C5-C6 33°; C7-C8-C9-F10 -124°; O1-C2-O15-C16 0°; C2-O15-C16-Cl17 180° | 1.82 |